# Geometry, computed (gas phase, Å, at the energy minimum)

23
C9H11BrOS
O 0.7152 -2.7941 2.0945
H 1.0993 -4.6613 -0.1384
H 0.9331 -0.8687 -0.9777
C 0.5142 -0.5590 -0.0212
C 0.0207 1.6140 1.1334
H 1.2626 -0.7345 0.7566
Br -1.9088 -1.6723 -1.1477
S -0.2172 -3.0858 0.9789
C -0.4798 2.8875 -1.2821
C 0.1421 0.8979 -0.0579
H -0.4324 3.4983 2.0483
H -1.2593 -1.0037 1.1358
C -0.1122 1.5457 -1.2645
C -0.3476 2.9535 1.1187
H -0.6719 3.3798 -2.2250
C 0.7987 -3.6480 -0.3917
H -0.0227 0.9973 -2.1930
C -0.6734 -1.4390 0.3279
H 1.6761 -3.0099 -0.4629
H 0.2257 1.1193 2.0750
H 0.2195 -3.6463 -1.3122
C -0.5989 3.5934 -0.0909
H -0.8830 4.6360 -0.1039

Structure: C[S@@](=O)[C@H](Br)Cc1ccccc1